Calculated forces (hartree/bohr, ±0.00018) and positions (bohr), a distorted molecule. Atoms in the order of the SMILES, hydrogens last

# Fc1ccc([C@H]2CC[C@@H](c3ccco3)C2)cc1

Energy above the relaxed shape: 0.0281 hartree

atom Fx Fy Fz x y z
F1 -0.0002 0.0000 0.0000 6.774 -5.446 7.067
C2 0.0008 0.0003 -0.0003 4.887 -4.241 5.864
C3 -0.0007 0.0000 0.0000 2.435 -4.597 6.675
C4 0.0004 0.0000 0.0000 0.503 -3.336 5.409
C5 -0.0003 -0.0003 0.0001 1.004 -1.748 3.369
C6 0.0000 0.0000 0.0000 -1.106 -0.412 2.010
C7 0.0002 0.0002 -0.0005 -0.888 2.472 1.914
C8 -0.0001 0.0001 0.0002 -2.884 3.236 -0.029
C9 0.0004 0.0003 0.0002 -2.993 1.019 -1.961
C10 0.0153 0.0079 -0.0100 -2.167 1.749 -4.539
C11 0.0114 0.0054 -0.0066 -3.295 1.698 -6.842
C12 0.0531 0.0182 0.0144 -1.493 2.686 -8.609
C13 -0.2211 -0.0921 0.0416 0.804 3.357 -7.301
O14 0.0226 0.0102 -0.0096 0.220 2.707 -4.754
C15 0.0002 -0.0002 0.0004 -1.335 -1.086 -0.798
C16 0.0002 0.0006 -0.0006 3.515 -1.445 2.612
C17 0.0002 -0.0005 0.0005 5.472 -2.681 3.847
H18 0.0001 0.0001 0.0000 2.056 -5.832 8.255
H19 -0.0002 0.0000 0.0001 -1.429 -3.599 6.024
H20 0.0001 -0.0001 0.0000 -2.885 -0.890 2.952
H21 -0.0003 -0.0001 0.0000 0.993 2.987 1.239
H22 -0.0001 0.0000 0.0002 -1.163 3.356 3.751
H23 0.0003 0.0000 -0.0001 -4.720 3.430 0.887
H24 0.0000 0.0000 0.0000 -2.455 5.026 -0.946
H25 0.0001 0.0000 -0.0002 -4.935 0.359 -2.142
H26 0.0004 0.0004 -0.0014 -5.178 1.036 -7.228
H27 -0.0030 -0.0009 -0.0015 -1.723 2.930 -10.613
H28 0.1205 0.0508 -0.0267 2.400 4.040 -7.720
H29 0.0000 0.0001 -0.0003 0.540 -1.035 -1.650
H30 -0.0001 0.0000 0.0000 -2.112 -2.966 -1.113
H31 0.0000 -0.0002 0.0001 3.961 -0.225 1.033
H32 -0.0003 0.0000 0.0001 7.417 -2.456 3.272